## Calculated reaction thermochemistry (isolated molecules, 298.15 K, ±3 kJ/mol)

reaction                                         ΔH (kJ/mol)  ΔG (kJ/mol)
C1CNC2CCOCCC2C1 + ClCl ⇌ ClC1CC2NCCCC2CCO1 + Cl  -140         -137
C1CNC2CCOCCC2C1 + ClCl ⇌ ClC1CCC2CCOCCC2N1 + Cl  -134         -132